**Proton affinities of C=C(O)C[Si](C)(C)C, calculated (isolated molecules, 298.15 K, ±0.5 kcal/mol)**

ion formed               atom  proton affinity (kcal/mol)
C=C([OH2+])C[Si](C)(C)C  O     185.9